Calculated reaction thermochemistry (isolated molecules, 298.15 K, ±0.6 kcal/mol)

reaction	heat of reaction (kcal/mol)
Nc1[nH]nnc1CCO -> C=Cc1nn[nH]c1N + water, O	9.6
Nc1[nH]nnc1CCO + chlorine, ClCl -> Nc1[nH]nnc1C(Cl)CO + hydrogen chloride, Cl	-30.3
Nc1[nH]nnc1CCO + chlorine, ClCl -> Nc1[nH]nnc1CC(O)Cl + hydrogen chloride, Cl	-34.9
Nc1[nH]nnc1CCO -> Nc1[nH]nnc1CC=O + hydrogen, [H][H]	18.2